A relaxed molecule: calculated positions (Å); atoms in no particular order

Positions:
H1 1.17 3.03 0.83
H2 -0.74 1.52 2.60
C3 -0.51 0.11 -1.96
H4 0.92 2.06 2.90
H5 1.45 -2.30 -0.81
H6 -0.76 -1.36 2.15
H7 -0.49 2.61 0.37
H8 -0.22 -3.42 0.56
O9 0.19 0.75 -2.92
H10 0.87 2.13 -0.66
H11 -1.56 0.90 -3.60
O12 -1.71 -0.01 -2.02
C13 -0.11 -0.04 0.53
C14 0.55 2.26 0.37
C15 0.42 -1.96 -0.94
C16 -0.07 -1.36 1.30
H17 0.51 0.36 3.10
H18 0.07 -2.36 -1.90
C19 0.32 1.25 2.50
H20 -1.48 -2.33 0.00
O21 -0.70 1.22 -3.95
H22 0.94 -1.52 1.67
C23 0.40 -0.42 -0.89
C24 -0.42 -2.40 0.25
N25 0.71 1.01 1.12
H26 1.40 -0.01 -1.05
H27 -1.16 0.28 0.44

SMILES: CN(C)[C@@H]1CCC[C@H]1C(=O)OO